Electron affinities of radicals (calculated, isolated molecules, 298.15 K, ±0.6 kcal/mol):

{"radical": "[O]CC(Cc1ccco1)c1ccco1", "anion": "[O-]CC(Cc1ccco1)c1ccco1", "electron_affinity_kcal_per_mol": 53.7}
{"radical": "[O]CC(Cc1ccccc1)Cc1ccc(F)cc1", "anion": "[O-]CC(Cc1ccccc1)Cc1ccc(F)cc1", "electron_affinity_kcal_per_mol": 54.8}